# Enthalpies of isomers (computed, gas phase, 298.15 K)

## C12H14O (±2 kJ/mol)

isomer: ΔH relative to the lowest isomer listed (kJ/mol)
CCc1ccc2cc(CC)oc2c1: 8
CC(=O)c1ccc(C2CCC2)cc1: 72
Cc1ccc2cc(C(C)C)oc2c1: 2
C=Cc1cccc(OCC2CC2)c1: 182
CC(C)(C)c1cc2ccccc2o1: 0
C#Cc1cccc(OCC(C)C)c1: 193
Cc1cc2ccc(C(C)C)cc2o1: 2
C#CCOc1cccc(C(C)C)c1: 218
C=CCOc1cccc(C2CC2)c1: 193
C#CCc1cccc(CCCO)c1: 190
C=CCCc1cccc([C@H]2CO2)c1: 184
CC(C)(C)c1ccc2ccoc2c1: 22

## C7H14N2O (±1.9 kJ/mol)

CC[C@](N)(C#N)CCOC: 142
C=C[C@]1(N)N[C@@H](C)C[C@H]1O: 137
O[C@H]1C[C@H]2CNCN[C@H]2C1: 113
NCC1CCN(C=O)CC1: 55
N=C(CN)OCC1CCC1: 187
CC(=O)N1CCN(C)CC1: 81
C=C[C@H](N)N/C=C\COC: 263
C[C@H]1CCC[C@@H](C(N)=O)N1: 0

## C7H8O4 (±0.9 kJ/mol)

C=C[C@H]1COC(=O)[C@H]1C(=O)O: 3
C=C[C@H]1COC(=O)[C@@H]1C(=O)O: 0